# Enthalpies of homolysis, calculated (gas phase, 298.15 K, ±2 kJ/mol)

## CC(C)c1cc2ccc(CO)cc2o1

bond: radicals formed; enthalpy of homolysis (kJ/mol)
C-H: CC(C)c1[c]c2ccc(CO)cc2o1 + hydrogen atom, [H]; 501.9
C-H: CC(C)c1cc2ccc(CO)[c]c2o1 + hydrogen atom, [H]; 480.9
C-H: CC(C)c1cc2c[c]c(CO)cc2o1 + hydrogen atom, [H]; 476.1
C-H: CC(C)c1cc2[c]cc(CO)cc2o1 + hydrogen atom, [H]; 473.8
C-C: isopropyl radical, C[CH]C + OCc1ccc2c[c]oc2c1; 465.8
O-H: CC(C)c1cc2ccc(C[O])cc2o1 + hydrogen atom, [H]; 440.5
C-H: [CH2]C(C)c1cc2ccc(CO)cc2o1 + hydrogen atom, [H]; 431.0
C-C: CC(C)c1cc2cc[c]cc2o1 + [CH2]O; 416.2
C-H: CC(C)c1cc2ccc([CH]O)cc2o1 + hydrogen atom, [H]; 346.4
C-H: C[C](C)c1cc2ccc(CO)cc2o1 + hydrogen atom, [H]; 344.4
C-O: [CH2]c1ccc2cc(C(C)C)oc2c1 + hydroxyl radical, [OH]; 338.7
C-C: methyl radical, [CH3] + C[CH]c1cc2ccc(CO)cc2o1; 309.4

## CC(C)c1cc2ccc(Cl)cc2o1

C-H: CC(C)c1[c]c2ccc(Cl)cc2o1 + hydrogen atom, [H]; 503.0
C-H: CC(C)c1cc2ccc(Cl)[c]c2o1 + hydrogen atom, [H]; 488.1
C-H: CC(C)c1cc2c[c]c(Cl)cc2o1 + hydrogen atom, [H]; 480.3
C-H: CC(C)c1cc2[c]cc(Cl)cc2o1 + hydrogen atom, [H]; 475.0
C-C: isopropyl radical, C[CH]C + Clc1ccc2c[c]oc2c1; 466.2
C-H: [CH2]C(C)c1cc2ccc(Cl)cc2o1 + hydrogen atom, [H]; 429.8
C-Cl: CC(C)c1cc2cc[c]cc2o1 + chlorine atom, [Cl]; 404.2
C-H: C[C](C)c1cc2ccc(Cl)cc2o1 + hydrogen atom, [H]; 343.0
C-C: methyl radical, [CH3] + C[CH]c1cc2ccc(Cl)cc2o1; 306.6

## CC(C)c1cc2ccc(F)cc2o1

C-F: CC(C)c1cc2cc[c]cc2o1 + fluorine atom, [F]; 526.6
C-H: CC(C)c1[c]c2ccc(F)cc2o1 + hydrogen atom, [H]; 502.7
C-H: CC(C)c1cc2ccc(F)[c]c2o1 + hydrogen atom, [H]; 491.8
C-H: CC(C)c1cc2c[c]c(F)cc2o1 + hydrogen atom, [H]; 483.4
C-H: CC(C)c1cc2[c]cc(F)cc2o1 + hydrogen atom, [H]; 475.4
C-C: isopropyl radical, C[CH]C + Fc1ccc2c[c]oc2c1; 465.9
C-H: [CH2]C(C)c1cc2ccc(F)cc2o1 + hydrogen atom, [H]; 429.7
C-H: C[C](C)c1cc2ccc(F)cc2o1 + hydrogen atom, [H]; 343.1
C-C: methyl radical, [CH3] + C[CH]c1cc2ccc(F)cc2o1; 306.7

## CC(C)c1cc2ccc(N(C)C)cc2o1

C-H: CC(C)c1[c]c2ccc(N(C)C)cc2o1 + hydrogen atom, [H]; 500.9
C-H: CC(C)c1cc2ccc(N(C)C)[c]c2o1 + hydrogen atom, [H]; 476.1
C-H: CC(C)c1cc2[c]cc(N(C)C)cc2o1 + hydrogen atom, [H]; 472.4
C-H: CC(C)c1cc2c[c]c(N(C)C)cc2o1 + hydrogen atom, [H]; 466.3
C-C: isopropyl radical, C[CH]C + CN(C)c1ccc2c[c]oc2c1; 464.6
C-H: [CH2]C(C)c1cc2ccc(N(C)C)cc2o1 + hydrogen atom, [H]; 427.9
C-N: CC(C)c1cc2cc[c]cc2o1 + C[N]C; 392.3
C-H: [CH2]N(C)c1ccc2cc(C(C)C)oc2c1 + hydrogen atom, [H]; 376.0
C-H: C[C](C)c1cc2ccc(N(C)C)cc2o1 + hydrogen atom, [H]; 341.2
C-C: methyl radical, [CH3] + C[CH]c1cc2ccc(N(C)C)cc2o1; 305.1
C-N: C[N]c1ccc2cc(C(C)C)oc2c1 + methyl radical, [CH3]; 279.9